# Deprotonation enthalpies of CCNC(=S)NBr (calculated, gas phase, 298.15 K, machine-learned potential, ±0.4 kcal/mol)

ion formed: atom, deprotonation enthalpy (kcal/mol)
- CCNC(=S)[N-]Br: N, 333.2
- CC[N-]C(=S)NBr: N, 338.3